**Calculated geometry and vibrations (isolated molecules, Å, at the energy minimum)**

CC(C)COC(=N)CO, C6H13NO2

Vibrational wavenumbers, cm⁻¹: 49, 57, 112, 114, 178, 222, 245, 261, 277, 300, 347, 404, 434, 520, 556, 686, 847, 901, 924, 934, 940, 967, 992, 1000, 1026, 1121, 1132, 1169, 1198, 1212, 1213, 1283, 1329, 1345, 1378, 1397, 1407, 1410, 1424, 1462, 1494, 1496, 1498, 1511, 1515, 1522, 1722, 3030, 3031, 3036, 3046, 3050, 3094, 3101, 3108, 3113, 3117, 3127, 3501, 3845
Zero-point energy: 121.1 kcal/mol
Entropy at 298.15 K (vibrations below 60 cm^-1 counted as 60): 427.7 J/(mol K)
Rotational constants (GHz): 4.246, 0.675, 0.615

22
CC(C)COC(=N)CO C6H13NO2
C -2.738 0.546 -1.197
O 4.074 -0.907 0.741
C 1.821 -0.535 -0.090
H -0.659 -1.157 -0.545
H 2.565 0.047 1.818
O 0.732 0.220 0.114
C -1.555 0.792 -0.270
H -2.266 -0.481 1.321
H -1.226 1.829 -0.383
C -0.410 -0.103 -0.690
H -3.074 -0.490 -1.123
H -1.098 0.732 1.850
C -1.939 0.551 1.184
C 2.947 -0.063 0.801
H -2.759 1.205 1.481
H -0.151 0.035 -1.740
H 2.784 -1.894 -0.910
H -3.577 1.187 -0.930
H -2.479 0.743 -2.238
N 1.851 -1.490 -0.920
H 3.892 -1.690 1.263
H 3.267 0.922 0.463

C=C(C)/C=C\Cl, C5H7Cl

Vibrational wavenumbers, cm⁻¹: 56, 190, 254, 299, 309, 433, 538, 680, 693, 725, 783, 856, 913, 957, 998, 1048, 1070, 1240, 1334, 1387, 1421, 1450, 1490, 1503, 1634, 1679, 3049, 3122, 3134, 3148, 3153, 3222, 3241
Zero-point energy: 65.8 kcal/mol
Entropy at 298.15 K (vibrations below 60 cm^-1 counted as 60): 342.4 J/(mol K)
Rotational constants (GHz): 6.361, 1.693, 1.348

13
C=C(C)/C=C\Cl C5H7Cl
C -0.050 0.436 -0.326
H 0.581 -2.997 -0.027
C -0.311 1.001 1.040
H 0.403 -1.266 -1.563
H 0.107 0.828 -2.400
H -1.159 0.510 1.514
H -0.291 2.281 -1.329
C 0.244 -0.982 -0.528
C -0.080 1.225 -1.412
C 0.355 -2.004 0.327
H 0.546 0.859 1.696
Cl 0.174 -1.955 2.043
H -0.520 2.065 0.964

C#CC/C=C/c1cccc(O)c1, C11H10O

Vibrational wavenumbers, cm⁻¹: 22, 74, 87, 144, 169, 233, 276, 302, 325, 335, 366, 454, 462, 534, 549, 598, 644, 654, 673, 693, 771, 789, 810, 883, 887, 892, 966, 980, 990, 999, 1016, 1050, 1109, 1178, 1182, 1217, 1240, 1260, 1320, 1335, 1347, 1350, 1377, 1472, 1509, 1528, 1635, 1666, 1712, 2179, 3030, 3060, 3159, 3164, 3171, 3185, 3202, 3204, 3464, 3844
Zero-point energy: 109.7 kcal/mol
Entropy at 298.15 K (vibrations below 60 cm^-1 counted as 60): 438.2 J/(mol K)
Rotational constants (GHz): 2.353, 0.420, 0.358

22
C#CC/C=C/c1cccc(O)c1 C11H10O
H 0.296 2.223 0.370
H -0.308 -2.339 0.526
C -1.385 -2.289 -1.330
H 2.362 2.614 1.751
C -0.272 -0.379 -0.347
O -1.798 0.646 -3.485
C 2.584 0.131 3.743
H 0.935 2.678 2.749
C -0.680 0.396 -1.435
H 0.949 -0.561 1.438
C 2.119 0.980 3.027
C 0.519 0.169 0.762
C -1.437 -0.169 -2.451
C -0.626 -1.731 -0.310
C 0.731 1.464 1.009
C 1.551 2.001 2.151
H 3.000 -0.611 4.380
H -1.656 -3.334 -1.292
H -0.405 1.437 -1.520
H -2.384 -1.946 -3.207
C -1.796 -1.514 -2.406
H -2.301 0.134 -4.122

CCN(N)c1ccnc(Sc2ccccc2S)n1, C12H14N4S2

Vibrational wavenumbers, cm⁻¹: 18, 33, 47, 67, 71, 111, 128, 164, 170, 202, 216, 233, 259, 284, 301, 317, 343, 385, 394, 423, 432, 449, 466, 487, 526, 549, 573, 666, 668, 706, 726, 757, 763, 785, 790, 831, 841, 877, 915, 931, 965, 968, 993, 996, 1003, 1056, 1070, 1074, 1100, 1107, 1142, 1152, 1174, 1177, 1228, 1252, 1268, 1284, 1298, 1323, 1339, 1389, 1392, 1413, 1423, 1462, 1476, 1490, 1497, 1505, 1528, 1588, 1604, 1620, 1626, 1703, 2674, 3035, 3055, 3105, 3127, 3136, 3177, 3179, 3189, 3197, 3210, 3254, 3458, 3554
Zero-point energy: 155.7 kcal/mol
Entropy at 298.15 K (vibrations below 60 cm^-1 counted as 60): 561.5 J/(mol K)
Rotational constants (GHz): 0.480, 0.305, 0.244

32
CCN(N)c1ccnc(Sc2ccccc2S)n1 C12H14N4S2
N -1.365 2.981 -1.635
C 0.690 -1.836 1.488
H -1.785 2.553 -2.454
H -0.711 3.685 -1.951
C -2.243 2.293 0.919
C -2.631 1.793 2.142
C -0.274 0.051 -2.385
C 0.331 -2.941 0.714
H 0.505 -0.498 -2.913
H 0.890 1.872 -2.249
H -0.989 0.411 -3.126
H 3.724 -1.230 0.095
C 1.930 -1.214 1.269
N -0.670 0.500 0.805
N -0.658 2.013 -0.910
S -0.439 -1.312 2.743
H 3.056 -3.161 -1.276
C 2.767 -1.706 0.263
H 1.021 0.812 -0.844
C 1.170 -3.425 -0.280
H 1.509 0.214 3.045
H 0.874 -4.279 -0.871
N -2.087 0.705 2.716
C 0.336 1.198 -1.595
H -3.415 2.280 2.706
C -1.139 0.131 1.988
H -0.780 -0.637 -1.710
S 2.514 0.182 2.159
C 2.390 -2.797 -0.507
H -2.693 3.169 0.487
H -0.625 -3.410 0.900
C -1.204 1.603 0.268

Cc1ccc([C@H]2C(=O)NC(=O)[C@H]2C(C)(C)C)cc1, C15H19NO2

Vibrational wavenumbers, cm⁻¹: 28, 36, 48, 64, 85, 120, 150, 158, 177, 221, 237, 249, 268, 277, 312, 328, 339, 358, 376, 396, 414, 436, 463, 502, 538, 556, 614, 642, 648, 658, 696, 728, 750, 774, 818, 835, 838, 853, 898, 927, 951, 956, 966, 967, 985, 996, 1011, 1040, 1044, 1063, 1065, 1093, 1136, 1172, 1210, 1214, 1221, 1230, 1246, 1254, 1275, 1302, 1319, 1338, 1344, 1367, 1369, 1374, 1401, 1404, 1418, 1432, 1448, 1487, 1495, 1497, 1500, 1502, 1514, 1516, 1531, 1555, 1623, 1664, 1797, 1838, 2990, 3025, 3028, 3039, 3040, 3095, 3100, 3102, 3108, 3109, 3123, 3130, 3139, 3140, 3168, 3169, 3184, 3186, 3622
Zero-point energy: 196.5 kcal/mol
Entropy at 298.15 K (vibrations below 60 cm^-1 counted as 60): 556.3 J/(mol K)
Rotational constants (GHz): 0.621, 0.326, 0.271

37
Cc1ccc([C@H]2C(=O)NC(=O)[C@H]2C(C)(C)C)cc1 C15H19NO2
H 1.925 2.551 -1.239
H -2.517 -0.400 2.588
H -0.614 1.494 0.080
C -1.079 -0.845 1.069
H 2.270 -0.701 1.462
C 0.379 1.628 -3.224
C -1.464 -0.461 2.346
C 0.829 -0.244 2.981
C 0.726 -1.350 -0.656
C 1.795 1.469 -1.195
C -0.969 -1.048 -2.342
H -0.564 1.374 -3.702
O 0.259 -3.761 -0.555
O -1.831 -0.560 -3.029
H 1.585 -0.016 3.721
N -0.989 -2.358 -1.882
H -1.878 0.781 4.701
H -1.083 -0.657 5.330
H -1.844 -1.070 0.337
C -0.517 -0.152 3.324
C 1.217 -0.630 1.702
H 1.048 -0.744 -2.653
C -0.679 1.740 -0.977
H 1.878 1.165 -0.153
H -1.677 -3.029 -2.183
H 1.798 -1.529 -0.622
C 0.348 -0.447 -1.861
H 0.482 2.714 -3.212
C 0.271 -0.922 0.725
C 0.027 -2.665 -0.994
H -1.659 1.444 -1.349
H 1.194 1.221 -3.826
H 2.613 1.012 -1.757
C -0.939 0.231 4.714
C 0.440 1.089 -1.791
H -0.184 0.850 5.195
H -0.599 2.824 -1.073